Tautomeric equilibria (calculated, gas phase, 298.15 K, from a machine-learned potential, ±0.5 kcal/mol)

| tautomer A | tautomer B | ΔH (A to B) (kcal/mol) | ΔG (A to B) (kcal/mol) | B at equilibrium (%) |
| --- | --- | --- | --- | --- |
| O=C(C(O)CC1CC1)[N+](=O)[O-] | O=C(CC1CC1)C(O)[N+](=O)[O-] | -5.3 | -4.9 | >99 |
| O=[N+]([O-])C(O)C(O)=CC1CC1 | O=C(CC1CC1)C(O)[N+](=O)[O-] | -8.6 | -8.2 | >99 |
| O=C(CC1CC1)C(O)=[N+]([O-])O | O=C(CC1CC1)C(O)[N+](=O)[O-] | -4.6 | -5.1 | >99 |
| [O-][N+](O)=C(O)C(O)=CC1CC1 | O=C(CC1CC1)C(O)[N+](=O)[O-] | -15.7 | -15.3 | >99 |
| O=C(C(F)F)C(O)CC1CCC1 | O=C(CC1CCC1)C(O)C(F)F | -6.9 | -6.5 | >99 |
| OC(=CC1CCC1)C(O)C(F)F | O=C(CC1CCC1)C(O)C(F)F | -13.0 | -12.4 | >99 |
| OC(=C(F)F)C(O)CC1CCC1 | O=C(CC1CCC1)C(O)C(F)F | -22.5 | -22.3 | >99 |
| OC(CC1CCC1)=C(O)C(F)F | O=C(CC1CCC1)C(O)C(F)F | -9.8 | -9.6 | >99 |
| OCC(O)=C(O)CC1CCC1 | O=C(CC1CCC1)C(O)CO | -10.9 | -10.8 | >99 |
| O=CC(O)C(O)CC1CCC1 | O=C(CC1CCC1)C(O)CO | -4.8 | -4.8 | >99 |
| O=C(CO)C(O)CC1CCC1 | O=C(CC1CCC1)C(O)CO | -1.9 | -1.6 | 94 |
| OC=C(O)C(O)CC1CCC1 | O=C(CC1CCC1)C(O)CO | -11.3 | -11.3 | >99 |